## Calculated conformers (isolated molecules, atoms numbered as in the SMILES, hydrogens last, ±0.004 eV)

### C[S@](=O)[C@@H]1C=C(Cc2ccccc2)C1

| conformer | shape | energy above the lowest (eV) |
| --- | --- | --- |
| 1 | C1-S2-C4-C5 169°; C5-C6-C7-C8 -121°; C6-C7-C8-C9 32° | 0.000 |
| 2 | C1-S2-C4-C5 -73°; C5-C6-C7-C8 -1°; C6-C7-C8-C9 -91° | 0.038 |
| 3 | C1-S2-C4-C5 -74°; C5-C6-C7-C8 120°; C6-C7-C8-C9 94° | 0.062 |
| 4 | C1-S2-C4-C5 40°; C5-C6-C7-C8 -117°; C6-C7-C8-C9 76° | 0.066 |
| 5 | C1-S2-C4-C5 38°; C5-C6-C7-C8 -114°; C6-C7-C8-C9 -95° | 0.067 |

### C[S@](=O)[C@H]1C=C(O)C1

| conformer | shape | energy above the lowest (eV) |
| --- | --- | --- |
| 1 | C1-S2-C4-C5 -177°; C5-C6-O7-H14 1° | 0.000 |
| 2 | C1-S2-C4-C5 -43°; C5-C6-O7-H14 -1° | 0.047 |
| 3 | C1-S2-C4-C5 -178°; C5-C6-O7-H14 178° | 0.058 |
| 4 | C1-S2-C4-C5 -42°; C5-C6-O7-H14 180° | 0.067 |

### C[S@](=O)[C@H]1C=CC1

| conformer | shape | energy above the lowest (eV) |
| --- | --- | --- |
| 1 | C1-S2-C4-C5 -176° | 0.000 |
| 2 | C1-S2-C4-C5 67° | 0.003 |
| 3 | C1-S2-C4-C5 -42° | 0.040 |

### C[S@](=O)[C@@H]1C=CC1

| conformer | shape | energy above the lowest (eV) |
| --- | --- | --- |
| 1 | C1-S2-C4-C5 -75° | 0.000 |
| 2 | C1-S2-C4-C5 40° | 0.040 |

### CSC1=C[C@H](C#N)C1

| conformer | shape | energy above the lowest (eV) |
| --- | --- | --- |
| 1 | C1-S2-C3-C4 1° | 0.000 |
| 2 | C1-S2-C3-C4 157° | 0.078 |

### CSC1=C[C@H](C(C)=O)C1

| conformer | shape | energy above the lowest (eV) |
| --- | --- | --- |
| 1 | C1-S2-C3-C4 0°; C4-C5-C6-C7 -33° | 0.000 |
| 2 | C1-S2-C3-C4 1°; C4-C5-C6-C7 79° | 0.007 |
| 3 | C1-S2-C3-C4 1°; C4-C5-C6-C7 -61° | 0.013 |
| 4 | C1-S2-C3-C4 157°; C4-C5-C6-C7 78° | 0.064 |
| 5 | C1-S2-C3-C4 158°; C4-C5-C6-C7 69° | 0.066 |